## Reaction enthalpies from bond strengths, computed (isolated molecules, 298.15 K, bond dissociation enthalpies in kJ/mol, from a machine-learned potential, ±3 kJ/mol)

C#Cc1cc(CN)cc(S(C)(=O)=O)n1 + ClCl (chlorine) -> NCCl + C#Cc1cc(Cl)cc(S(C)(=O)=O)n1; broken C-C in C#Cc1cc(CN)cc(S(C)(=O)=O)n1 406, Cl-Cl in ClCl (chlorine) 242; formed C-Cl in NCCl 343, C-Cl in C#Cc1cc(Cl)cc(S(C)(=O)=O)n1 400; ΔH 648 - 743 = -95 kJ/mol